**Geometry (calculated, gas phase, Å, at the energy minimum)**

43
C14H25N3O
H 2.214 -2.158 2.603
H -3.542 1.578 -0.054
H 2.330 2.401 -1.688
H 0.654 -4.096 2.239
H 0.278 2.273 -3.025
H -1.076 0.322 3.147
H 1.218 -0.044 3.481
H -0.524 0.959 -3.868
O -1.953 1.793 1.257
H 3.043 1.206 -0.611
H 3.668 0.693 -2.961
H -1.369 1.079 0.964
H 1.117 -2.384 3.971
C 2.321 1.344 -1.411
H 2.014 1.500 -4.426
C 0.665 -0.674 2.782
H -1.296 -3.246 3.514
C -1.155 -2.927 2.478
N 0.998 0.989 -0.876
H -2.621 -1.351 2.685
H -2.272 2.516 -2.003
H 2.628 -0.562 -2.312
H 0.435 -2.834 1.033
H -2.003 0.172 -1.723
H 1.506 -0.172 -4.331
H -1.780 -3.559 1.846
H 0.076 -0.571 -1.970
C -1.592 -1.477 2.349
C -2.655 2.204 0.102
C 0.962 0.385 0.330
C 1.637 0.737 -3.744
H -1.551 -1.184 1.288
N -0.743 -0.634 3.188
C 0.314 -3.069 2.095
N -1.310 0.746 -1.264
C 0.285 1.192 -3.175
C 2.654 0.485 -2.620
C -0.002 0.518 -1.839
H -0.875 2.742 -0.936
C 0.880 -0.134 1.421
H -2.991 3.228 0.266
C -1.756 2.127 -1.118
C 1.170 -2.112 2.915
SMILES: OCCN[C@H]1CCCCN1C#C[C@@H]1CCCCN1

42
C14H18ClF3N4O2
H 1.934 -2.799 -0.102
H -0.288 1.046 -1.692
H 0.271 -0.345 1.916
C -2.666 -0.900 1.185
H -1.212 -1.423 -1.132
C 1.710 -1.844 0.372
C 1.624 2.990 -1.753
N 0.574 0.757 -1.245
H 1.746 -2.682 2.428
O 3.583 -0.211 1.521
Cl -5.594 1.791 1.135
C 1.679 1.478 -1.862
F -1.700 -3.732 -0.066
H -0.215 2.479 1.589
C -1.582 -0.067 0.949
H 1.701 1.212 -2.920
C -3.926 -0.318 1.241
C -0.107 -0.352 0.887
H 4.219 0.220 2.096
N 0.260 -1.652 0.344
C -0.316 -2.008 -0.939
C -4.022 1.063 1.073
H 2.487 3.420 -2.268
H 1.662 3.301 -0.704
F 0.264 -4.306 -0.726
C -1.805 1.298 0.810
O 0.407 3.408 -2.358
H -4.817 -0.903 1.409
N 3.053 -1.197 2.375
H 0.364 -1.850 -1.778
H 0.363 4.365 -2.341
C 0.474 0.931 0.200
H 2.240 -1.062 -0.175
H 1.479 1.116 0.577
F -1.243 -3.766 -2.171
H -2.543 -1.966 1.313
H -0.590 2.842 -0.100
C -0.512 2.041 0.632
H 2.612 1.127 -1.414
C -0.748 -3.459 -0.964
C 2.184 -1.925 1.789
N -3.003 1.880 0.868
SMILES: OCCN[C@H]1Cc2nc(Cl)ccc2[C@H]1N(C/C=N\O)CC(F)(F)F